Computed electron affinities of radicals (gas phase, 298.15 K, from a machine-learned potential, ±2 kJ/mol):

{"radical": "[CH2]S(=O)(=O)OC(C)C(C)(C)C", "anion": "[CH2-]S(=O)(=O)OC(C)C(C)(C)C", "electron_affinity_kj_per_mol": 234}
{"radical": "[CH2]S(=O)(=O)OC(C)OC(F)(F)F", "anion": "[CH2-]S(=O)(=O)OC(C)OC(F)(F)F", "electron_affinity_kj_per_mol": 271}